Calculated geometry and vibrations of C=C(C)/C=C(/C)OC(F)(F)F, C7H9F3O (gas phase, Å, at the energy minimum)

20
C=C(C)/C=C(/C)OC(F)(F)F
C 1.8198 0.5394 2.3169
C 0.9388 0.0260 1.4436
C 0.0299 -1.0997 1.8459
C 0.8903 0.6124 0.1040
C 0.1502 0.2833 -0.9597
C 0.1966 0.9755 -2.2796
O -0.6663 -0.8568 -0.8930
C -1.9755 -0.7098 -1.1542
F -2.4928 0.3731 -0.5727
F -2.2377 -0.6142 -2.4615
F -2.6053 -1.7779 -0.6955
H 2.4769 1.3524 2.0401
H 1.8966 0.1550 3.3238
H 0.2152 -1.3682 2.8836
H -1.0171 -0.8165 1.7439
H 0.1855 -1.9774 1.2220
H 1.5613 1.4470 -0.0561
H -0.7559 1.4459 -2.5209
H 0.9636 1.7444 -2.2568
H 0.4259 0.2660 -3.0739

Vibrational wavenumbers, cm⁻¹: 24, 44, 69, 154, 176, 201, 241, 267, 302, 326, 409, 436, 470, 493, 556, 583, 593, 640, 705, 732, 822, 862, 897, 915, 977, 1006, 1045, 1067, 1069, 1074, 1196, 1204, 1259, 1298, 1342, 1364, 1420, 1428, 1451, 1486, 1492, 1499, 1508, 1660, 1730, 3048, 3049, 3116, 3120, 3135, 3148, 3149, 3173, 3239
Zero-point energy: 4.133 eV
Entropy at 298.15 K (vibrations below 60 cm^-1 counted as 60): 439.0 J/(mol K)
Rotational constants (GHz): 1.856, 0.745, 0.595